Binding of pairs of molecules (computed, gas phase, best geometry found, against the relaxed molecules far apart, ±0.004 eV):

pair: energy gained on contact (eV); closest contact
- O=C=O with BrBr: 0.070; O···Br 3.02 Å
- COCC#N with CSC: 0.184; N···H 2.67 Å
- CC(=O)O with C1CCOC1: 0.496; H···O 1.68 Å

5
O=C=O and BrBr, energy gained on contact 0.070 eV
O 0.542 0.363 1.076
C -0.055 0.048 2.021
O -0.649 -0.265 2.965
Br -0.088 -0.223 -4.150
Br 0.250 0.077 -1.912

19
COCC#N and CSC, energy gained on contact 0.184 eV
C 1.214 3.001 2.065
O 0.422 2.915 0.893
C 0.322 1.606 0.411
C -0.406 0.721 1.345
N -0.962 0.049 2.105
H 1.277 4.053 2.322
H 0.757 2.451 2.890
H 2.218 2.608 1.884
H -0.222 1.636 -0.529
H 1.304 1.160 0.226
C -1.036 -2.495 -0.222
S 0.230 -1.568 -1.102
C -0.249 -1.975 -2.788
H -2.028 -2.159 -0.519
H -0.904 -2.297 0.838
H -0.931 -3.560 -0.414
H 0.428 -1.452 -3.458
H -0.165 -3.046 -2.963
H -1.269 -1.649 -2.985

21
CC(=O)O and C1CCOC1, energy gained on contact 0.496 eV
C 2.305 -2.554 1.379
C 1.408 -1.474 0.852
O 0.944 -1.452 -0.267
O 1.167 -0.532 1.763
H 2.549 -3.248 0.583
H 3.210 -2.113 1.791
H 1.799 -3.078 2.187
H 0.564 0.144 1.362
C -0.719 1.091 -1.748
C -2.091 1.040 -1.081
C -1.722 0.606 0.324
O -0.459 1.239 0.600
C 0.146 1.666 -0.638
H -0.697 1.704 -2.646
H -0.382 0.085 -1.989
H -2.548 2.030 -1.065
H -2.778 0.346 -1.561
H -2.426 0.926 1.089
H -1.592 -0.477 0.375
H 0.153 2.756 -0.648
H 1.169 1.295 -0.664